Geometry, computed (isolated molecules, Å, at the energy minimum)

36
C12H17N3O3S
O -2.240 2.368 0.290
N 1.775 1.000 3.356
C -1.684 1.072 0.144
C -0.296 -0.652 1.267
H -1.468 0.807 -3.025
H 0.043 -0.899 3.383
H -2.746 2.542 -0.509
H -0.358 1.932 -1.231
H -2.363 -1.482 -0.567
H -1.313 0.995 2.246
H 1.452 -1.212 0.056
O 0.044 0.060 -3.990
H -2.494 0.337 0.126
C 0.088 -0.135 -1.282
C -1.715 -2.093 -1.186
C -0.295 -1.598 -1.220
C 1.814 -0.121 2.566
N 1.312 0.287 -3.408
S 4.004 0.812 2.217
C 0.405 -0.956 -0.048
H -1.741 -3.112 -0.799
H 2.233 0.343 -1.668
H 0.073 1.484 1.283
H 0.940 -2.037 2.368
H -2.137 -2.097 -2.190
N 2.918 -0.381 1.893
H 3.161 2.530 3.781
C -0.927 0.995 -1.175
C 1.268 0.180 -2.137
H 0.353 -2.225 -1.821
C -0.776 0.796 1.318
C 2.923 1.616 3.258
C 0.611 -1.003 2.459
O -1.918 0.981 -2.192
H -1.176 -1.297 1.362
H 0.230 0.166 -4.925

Structure: C[C@@H]1[C@@H]2[C@@H](Cc3ncsn3)C[C@@H](O)[C@H](O)[C@@]21/C=N\O

36
C12H17N3O3S
H -3.600 -0.122 -0.106
H 0.269 -3.001 0.171
H 2.660 -2.063 0.230
C -0.062 -2.044 0.575
C 2.281 -1.098 0.571
C -0.129 1.530 -0.342
H 4.583 1.351 -2.489
H 0.023 -2.102 1.662
H -4.602 1.125 2.761
H -2.772 -2.674 -1.036
C 0.844 -0.912 0.081
C -1.768 -0.528 -0.554
C 0.284 0.411 0.564
O -1.918 -2.921 -0.665
C -1.195 0.621 0.253
S 4.497 1.979 -0.100
N 3.464 0.025 -1.293
C -1.534 -1.849 0.181
C 3.164 -0.016 0.046
H 2.310 -1.078 1.660
N -3.184 0.802 1.589
H -1.551 1.981 1.952
H -0.573 2.183 -2.335
H -2.163 -1.846 1.078
H 1.151 2.056 -1.966
H 0.873 -0.930 -1.010
C 4.201 1.080 -1.517
C -1.998 1.198 1.340
H -0.095 2.502 0.137
O -3.720 1.497 2.684
H 0.611 0.698 1.558
O -3.132 -0.392 -0.908
N 3.624 0.936 0.830
C 0.178 1.590 -1.814
H -1.241 -0.599 -1.505
H 0.216 0.610 -2.282

Structure: C[C@@H]1[C@@H]2[C@@H](Cc3ncsn3)C[C@H](O)[C@@H](O)[C@@]21/C=N/O

15
C7H3FN2O2
O 1.220 2.661 -1.247
C -0.738 -2.595 -2.246
C -0.600 -1.188 1.014
C 0.406 1.170 0.432
C -0.304 -0.871 -0.307
N 0.209 0.336 -0.585
C -0.533 -1.798 -1.366
O 1.214 3.378 0.865
H -0.912 -3.290 -3.031
F -1.108 -2.373 1.323
H -0.583 -0.479 3.039
C -0.359 -0.251 2.005
H 0.952 1.835 -1.678
N 0.149 0.942 1.718
C 0.987 2.522 0.064

Structure: C#Cc1nc(C(=O)O)ncc1F